# Bond strengths, calculated (isolated molecules, 298.15 K, from a machine-learned potential, ±0.6 kcal/mol)

## CN(C)c1ccc2c(C=O)c[nH]c2c1

bond  radicals formed                                       bond dissociation enthalpy (kcal/mol)
C-H   CN(C)c1ccc2c(C=O)[c][nH]c2c1 + hydrogen atom ([H])    119.5
C-H   CN(C)c1c[c]c2c(C=O)c[nH]c2c1 + hydrogen atom ([H])    114.1
C-H   CN(C)c1[c]c2[nH]cc(C=O)c2cc1 + hydrogen atom ([H])    112.7
C-H   CN(C)c1[c]cc2c(C=O)c[nH]c2c1 + hydrogen atom ([H])    111.1
C-C   CN(C)c1ccc2[c]c[nH]c2c1 + formyl radical ([CH]=O)     108.9
C-N   C[N]C + O=Cc1c[nH]c2c[c]ccc12                         94.0
C-H   CN(C)c1ccc2c([C]=O)c[nH]c2c1 + hydrogen atom ([H])    90.0
C-H   [CH2]N(C)c1ccc2c(C=O)c[nH]c2c1 + hydrogen atom ([H])  89.7
N-H   CN(C)c1ccc2c(c1)[N]C=C2C=O + hydrogen atom ([H])      87.1
C-N   methyl radical ([CH3]) + C[N]c1ccc2c(C=O)c[nH]c2c1    68.0

## CN(C)c1ccc2c(CN)c[nH]c2c1

bond  radicals formed                                       bond dissociation enthalpy (kcal/mol)
C-H   CN(C)c1ccc2c(CN)[c][nH]c2c1 + hydrogen atom ([H])     119.2
C-H   CN(C)c1[c]c2[nH]cc(CN)c2cc1 + hydrogen atom ([H])     112.7
C-H   CN(C)c1c[c]c2c(CN)c[nH]c2c1 + hydrogen atom ([H])     112.2
C-H   CN(C)c1[c]cc2c(CN)c[nH]c2c1 + hydrogen atom ([H])     111.5
C-C   CN(C)c1ccc2[c]c[nH]c2c1 + [CH2]N                      102.5
N-H   CN(C)c1ccc2c(C[NH])c[nH]c2c1 + hydrogen atom ([H])    100.1
C-N   C[N]C + NCc1c[nH]c2c[c]ccc12                          93.6
C-H   [CH2]N(C)c1ccc2c(CN)c[nH]c2c1 + hydrogen atom ([H])   90.1
N-H   CN(C)c1ccc2c(c1)[N]C=C2CN + hydrogen atom ([H])       86.2
C-H   CN(C)c1ccc2c([CH]N)c[nH]c2c1 + hydrogen atom ([H])    82.3
C-N   [CH2]c1c[nH]c2cc(N(C)C)ccc12 + amino radical ([NH2])  72.6
C-N   methyl radical ([CH3]) + C[N]c1ccc2c(CN)c[nH]c2c1     67.0